Proton affinities, calculated (gas phase, 298.15 K, ±2 kJ/mol):

COCC#CCOC(C)=O

ion formed,atom,proton affinity (kJ/mol)
C[OH+]CC#CCOC(C)=O,O,851
COCC#CCOC(C)=[OH+],O,844
COCC#CC[OH+]C(C)=O,O,749

COCC#CCSC

ion formed,atom,proton affinity (kJ/mol)
COCC#CC[SH+]C,S,844
C[OH+]CC#CCSC,O,810

COCC#CC[N+](=O)[O-]

ion formed,atom,proton affinity (kJ/mol)
C[OH+]CC#CC[N+](=O)[O-],O,806

COCC#CCc1ccccc1

ion formed,atom,proton affinity (kJ/mol)
C[OH+]CC#CCc1ccccc1,O,823

COCCC#Cc1ccco1

ion formed,atom,proton affinity (kJ/mol)
C[OH+]CCC#Cc1ccco1,O,838

COc1ccc(C#CCCC#N)cc1

ion formed,atom,proton affinity (kJ/mol)
COc1ccc(C#CCCC#[NH+])cc1,N,808
C[OH+]c1ccc(C#CCCC#N)cc1,O,785